Isomers, computed (isolated molecules, 298.15 K):

**C8H15FN2O2 (±1 kJ/mol)**

{"isomer": "CC(C)([C@@H]1CNC[C@@H](F)C1)[N+](=O)[O-]", "enthalpy_above_the_lowest_of_these_kj_per_mol": 0}
{"isomer": "CC(C)([C@@H]1CNC[C@H](F)C1)[N+](=O)[O-]", "enthalpy_above_the_lowest_of_these_kj_per_mol": 1}

**C12H10N4O2S3 (±4 kJ/mol)**

{"isomer": "NS(=O)(=O)c1cc2cncnc2c(Cc2ccsn2)c1S", "enthalpy_above_the_lowest_of_these_kj_per_mol": 0}
{"isomer": "NS(=O)(=O)c1cccc2cc(SCc3nnns3)ccc12", "enthalpy_above_the_lowest_of_these_kj_per_mol": 119}

**C11H15ClO4 (±1.1 kJ/mol)**

{"isomer": "O=C(O)[C@@]12COCC[C@]13C[C@@H](Cl)C[C@@H]3CO2", "enthalpy_above_the_lowest_of_these_kj_per_mol": 0}
{"isomer": "O=C(O)[C@@]12COCC[C@@]13C[C@H](Cl)C[C@@H]3CO2", "enthalpy_above_the_lowest_of_these_kj_per_mol": 9}
{"isomer": "O=C(O)[C@@]12COCC[C@@]13C[C@@H](Cl)C[C@@H]3CO2", "enthalpy_above_the_lowest_of_these_kj_per_mol": 12}
{"isomer": "O=C(O)[C@@]12COCC[C@]13C[C@@H](Cl)C[C@H]3CO2", "enthalpy_above_the_lowest_of_these_kj_per_mol": 179}

**C4H6N2O (±1.4 kJ/mol)**

{"isomer": "CNC(=O)CC#N", "enthalpy_above_the_lowest_of_these_kj_per_mol": 0}
{"isomer": "C=C/C=N/C(N)=O", "enthalpy_above_the_lowest_of_these_kj_per_mol": 36}
{"isomer": "N=C/C=C/C(N)=O", "enthalpy_above_the_lowest_of_these_kj_per_mol": 49}
{"isomer": "NCc1cnco1", "enthalpy_above_the_lowest_of_these_kj_per_mol": 70}
{"isomer": "N#CCC(=N)CO", "enthalpy_above_the_lowest_of_these_kj_per_mol": 89}
{"isomer": "CCc1ncno1", "enthalpy_above_the_lowest_of_these_kj_per_mol": 109}
{"isomer": "NNc1ccoc1", "enthalpy_above_the_lowest_of_these_kj_per_mol": 196}
{"isomer": "C#CCN(C)N=O", "enthalpy_above_the_lowest_of_these_kj_per_mol": 406}